Relaxed molecules, calculated positions (Å). Atoms in the order of the SMILES, hydrogens last

**C=C[C@H](O/C=C/C(N)=O)N(C)C**

atom  x (Å)   y (Å)   z (Å)
C1    -0.510  -2.014  1.617
C2    0.107   -1.555  0.533
C3    0.646   -0.155  0.437
O4    0.582   0.285   -0.949
C5    -0.611  0.645   -1.437
C6    -1.811  0.581   -0.842
C7    -2.979  1.065   -1.606
N8    -4.174  0.939   -0.952
O9    -2.910  1.562   -2.717
N10   1.988   -0.042  0.899
C11   2.453   1.337   0.912
C12   2.934   -0.916  0.223
H13   -0.875  -3.030  1.670
H14   -0.656  -1.386  2.486
H15   0.243   -2.182  -0.341
H16   0.033   0.535   1.021
H17   -0.539  1.035   -2.444
H18   -1.957  0.172   0.146
H19   -4.251  0.353   -0.143
H20   -5.003  1.126   -1.486
H21   3.406   1.382   1.434
H22   2.585   1.748   -0.095
H23   1.736   1.957   1.449
H24   3.897   -0.835  0.724
H25   3.068   -0.658  -0.833
H26   2.603   -1.949  0.296

**NC(=O)/C(CCc1ccccc1)=N\O**

atom  x (Å)   y (Å)   z (Å)
N1    0.485   -2.895  1.163
C2    0.298   -2.555  -0.129
O3    1.008   -2.960  -1.034
C4    -0.803  -1.569  -0.460
C5    -0.653  -0.844  -1.763
C6    0.570   0.089   -1.778
C7    0.530   1.094   -0.662
C8    -0.329  2.193   -0.723
C9    -0.410  3.094   0.331
C10   0.371   2.909   1.469
C11   1.232   1.821   1.540
C12   1.308   0.921   0.481
N13   -1.860  -1.289  0.209
O14   -1.982  -1.982  1.425
H15   1.185   -3.592  1.346
H16   -0.219  -2.685  1.847
H17   -0.549  -1.579  -2.561
H18   -1.564  -0.270  -1.925
H19   0.592   0.598   -2.742
H20   1.475   -0.513  -1.707
H21   -0.939  2.343   -1.606
H22   -1.077  3.942   0.266
H23   0.311   3.610   2.289
H24   1.846   1.672   2.417
H25   1.981   0.074   0.541
H26   -2.805  -1.630  1.768

**C=C(C)/C=C/C(=O)CC(C)=O**

atom  x (Å)   y (Å)   z (Å)
C1    -1.603  0.051   2.854
C2    -1.836  0.037   1.532
C3    -3.177  0.372   0.953
C4    -0.744  -0.311  0.633
C5    -0.835  -0.329  -0.710
C6    0.291   -0.631  -1.605
O7    0.183   -0.486  -2.809
C8    1.615   -1.090  -1.007
C9    2.416   0.106   -0.513
C10   3.047   0.961   -1.575
O11   2.523   0.342   0.670
H12   -2.383  0.305   3.560
H13   -0.626  -0.190  3.248
H14   -3.110  1.231   0.285
H15   -3.570  -0.463  0.372
H16   -3.888  0.606   1.742
H17   0.204   -0.540  1.108
H18   -1.754  -0.073  -1.221
H19   2.158   -1.586  -1.809
H20   1.463   -1.772  -0.174
H21   3.426   1.879   -1.136
H22   3.870   0.408   -2.031
H23   2.330   1.174   -2.367

**NC[C@H](O)[C@@H](O)C[C@@H]1CO1**

atom  x (Å)   y (Å)   z (Å)
N1    1.579   2.328   -0.926
C2    0.547   1.669   -0.118
C3    -0.099  0.600   -0.979
O4    -0.533  1.174   -2.204
C5    -1.335  -0.026  -0.358
O6    -1.909  -0.944  -1.276
C7    -1.074  -0.794  0.926
C8    -0.017  -1.848  0.784
C9    0.790   -2.269  1.925
O10   1.342   -1.400  0.930
H11   2.417   1.760   -0.947
H12   1.838   3.218   -0.526
H13   -0.207  2.416   0.139
H14   0.933   1.223   0.800
H15   0.635   -0.189  -1.183
H16   0.160   1.802   -2.443
H17   -2.046  0.784   -0.154
H18   -1.903  -0.507  -2.134
H19   -0.787  -0.109  1.725
H20   -2.013  -1.270  1.216
H21   -0.155  -2.548  -0.031
H22   1.215   -3.264  1.947
H23   0.618   -1.805  2.888

**CC(C)/C(Cc1ccco1)=N\O**

atom  x (Å)   y (Å)   z (Å)
C1    -0.194  -1.188  1.464
C2    -0.454  -1.587  0.008
C3    -1.867  -1.204  -0.422
C4    0.603   -0.996  -0.891
C5    0.429   0.364   -1.520
C6    0.340   1.454   -0.511
C7    -0.621  2.360   -0.194
C8    -0.111  3.124   0.906
C9    1.118   2.620   1.170
O10   1.413   1.604   0.314
N11   1.720   -1.557  -1.161
O12   1.850   -2.805  -0.521
H13   0.805   -1.487  1.773
H14   -0.291  -0.111  1.599
H15   -0.919  -1.677  2.116
H16   -0.351  -2.668  -0.065
H17   -2.057  -1.474  -1.461
H18   -2.045  -0.136  -0.302
H19   -2.591  -1.731  0.198
H20   1.279   0.533   -2.182
H21   -0.481  0.389   -2.120
H22   -1.574  2.466   -0.681
H23   -0.593  3.933   1.424
H24   1.877   2.863   1.889
H25   2.713   -3.090  -0.828

**NC(=O)C[C@H](N=O)OC(F)(F)F**

atom  x (Å)   y (Å)   z (Å)
N1    -2.606  -1.054  -0.180
C2    -1.269  -1.239  -0.070
O3    -0.647  -2.022  -0.758
C4    -0.587  -0.435  1.024
C5    0.767   0.032   0.547
N6    1.552   0.417   1.768
O7    1.903   1.564   1.789
O8    0.576   1.106   -0.346
C9    1.468   1.207   -1.355
F10   2.729   1.130   -0.929
F11   1.305   0.244   -2.260
F12   1.284   2.372   -1.942
H13   -3.091  -1.545  -0.908
H14   -3.076  -0.317  0.309
H15   -0.447  -1.092  1.883
H16   -1.174  0.426   1.341
H17   1.310   -0.795  0.085

**NC[C@H](N)OC(F)(F)F**

atom  x (Å)   y (Å)   z (Å)
N1    -0.262  2.050   0.578
C2    -1.047  0.825   0.680
C3    -0.143  -0.366  0.439
N4    0.930   -0.381  1.351
O5    0.287   -0.208  -0.977
C6    0.474   -1.340  -1.643
F7    0.981   -1.067  -2.835
F8    -0.661  -2.031  -1.827
F9    1.319   -2.182  -1.018
H10   -0.052  2.246   -0.391
H11   -0.783  2.836   0.938
H12   -1.434  0.741   1.694
H13   -1.885  0.770   -0.018
H14   -0.703  -1.297  0.490
H15   1.594   -1.115  1.162
H16   1.384   0.521   1.375

**CN(/C=C\c1ccc(F)cc1)CCO**

atom  x (Å)   y (Å)   z (Å)
C1    1.181   -0.195  -1.669
N2    1.508   0.150   -0.288
C3    1.126   -0.823  0.656
C4    -0.113  -1.270  0.921
C5    -1.408  -0.822  0.403
C6    -2.512  -1.672  0.539
C7    -3.776  -1.298  0.104
C8    -3.933  -0.047  -0.462
F9    -5.151  0.327   -0.886
C10   -2.876  0.833   -0.601
C11   -1.616  0.438   -0.171
C12   2.904   0.555   -0.138
C13   3.073   1.415   1.099
O14   2.266   2.571   1.023
H15   0.138   -0.482  -1.750
H16   1.352   0.673   -2.304
H17   1.799   -1.025  -2.032
H18   1.945   -1.255  1.226
H19   -0.164  -2.078  1.641
H20   -2.375  -2.644  0.993
H21   -4.628  -1.954  0.203
H22   -3.045  1.808   -1.037
H23   -0.783  1.119   -0.271
H24   3.175   1.143   -1.013
H25   3.571   -0.318  -0.091
H26   2.836   0.835   1.997
H27   4.106   1.750   1.178
H28   1.400   2.266   0.734